Calculated conformers (isolated molecules, atoms numbered as in the SMILES, hydrogens last, machine-learned potential, ±0.004 eV)

**Nc1[nH]ccc1/C=C(/C(=O)O)c1c(C=O)ccc2nc(O)nnc12**

conformer: shape, energy above the lowest (eV)
- 1: H25-N1-C2-N3 -171°; C5-C6-C7-C8 11°; C7-C8-C9-O10 5°; C8-C9-O11-H31 -179°; C7-C8-C12-C13 68°, 0.000
- 2: H25-N1-C2-N3 76°; C5-C6-C7-C8 -6°; C7-C8-C9-O10 -179°; C8-C9-O11-H31 180°; C7-C8-C12-C13 103°, 0.018
- 3: H25-N1-C2-N3 41°; C5-C6-C7-C8 141°; C7-C8-C9-O10 167°; C8-C9-O11-H31 178°; C7-C8-C12-C13 -58°, 0.033
- 4: H25-N1-C2-N3 72°; C5-C6-C7-C8 -8°; C7-C8-C9-O10 -177°; C8-C9-O11-H31 -180°; C7-C8-C12-C13 109°, 0.040

**Nc1[nH]ccc1/C=C(\C(=O)O)c1c(C=O)ccc2nc(O)nnc12**

- 1: H25-N1-C2-N3 136°; C5-C6-C7-C8 -165°; C7-C8-C9-O10 15°; C8-C9-O11-H31 -176°; C7-C8-C12-C13 59°; hydrogen bond N1-H···O10 1.81 Å, 0.000
- 2: H25-N1-C2-N3 176°; C5-C6-C7-C8 151°; C7-C8-C9-O10 135°; C8-C9-O11-H31 177°; C7-C8-C12-C13 -45°, 0.115
- 3: H25-N1-C2-N3 163°; C5-C6-C7-C8 147°; C7-C8-C9-O10 158°; C8-C9-O11-H31 180°; C7-C8-C12-C13 83°, 0.139
- 4: H25-N1-C2-N3 89°; C5-C6-C7-C8 -147°; C7-C8-C9-O10 -5°; C8-C9-O11-H31 -177°; C7-C8-C12-C13 111°; hydrogen bond N1-H···O10 2.27 Å, 0.156
- 5: H25-N1-C2-N3 19°; C5-C6-C7-C8 129°; C7-C8-C9-O10 -125°; C8-C9-O11-H31 5°; C7-C8-C12-C13 99°, 0.188

**CO[C@@H]1CC[C@@H](C2CC2)C1=O**

- 1: C1-O2-C3-C4 -164°; C5-C6-C7-C8 -156°, 0.000
- 2: C1-O2-C3-C4 -175°; C5-C6-C7-C8 -49°, 0.009
- 3: C1-O2-C3-C4 -173°; C5-C6-C7-C8 161°, 0.016
- 4: C1-O2-C3-C4 -74°; C5-C6-C7-C8 -86°, 0.066
- 5: C1-O2-C3-C4 -71°; C5-C6-C7-C8 158°, 0.070